Bond dissociation enthalpies (calculated, isolated molecules, 298.15 K, from a machine-learned potential, ±0.02 eV)

**FC(F)C1CCSCC1**

bond	radicals formed	bond dissociation enthalpy (eV)
C-F	fluorine atom, [F] + F[CH]C1CCSCC1	5.274
C-H	F[C](F)C1CCSCC1 + hydrogen atom, [H]	4.399
C-H	FC(F)C1[CH]CSCC1 + hydrogen atom, [H]	4.296
C-H	FC(F)[C]1CCSCC1 + hydrogen atom, [H]	4.286
C-C	F[CH]F + [CH]1CCSCC1	4.117
C-H	FC(F)C1C[CH]SCC1 + hydrogen atom, [H]	4.051

**CON1CCC(N)CC1**

bond	radicals formed	bond dissociation enthalpy (eV)
N-H	CON1CCC([NH])CC1 + hydrogen atom, [H]	4.375
C-H	CON1C[CH]C(N)CC1 + hydrogen atom, [H]	4.366
C-H	[CH2]ON1CCC(N)CC1 + hydrogen atom, [H]	4.181
C-H	CON1[CH]CC(N)CC1 + hydrogen atom, [H]	4.119
C-H	CON1CC[C](N)CC1 + hydrogen atom, [H]	3.960
C-N	CON1CC[CH]CC1 + amino radical, [NH2]	3.760
N-O	methoxy radical, C[O] + NC1CC[N]CC1	2.425
C-O	methyl radical, [CH3] + NC1CCN([O])CC1	2.346

**CN(C)CC=CC(=O)O**

bond	radicals formed	bond dissociation enthalpy (eV)
C-H	CN(C)CC=[C]C(=O)O + hydrogen atom, [H]	4.807
O-H	CN(C)CC=CC([O])=O + hydrogen atom, [H]	4.739
C-O	CN(C)CC=C[C]=O + hydroxyl radical, [OH]	4.708
C-H	CN(C)C[C]=CC(=O)O + hydrogen atom, [H]	4.658
C-C	[CH]=CCN(C)C + O=[C]O	4.566
C-C	[CH2]N(C)C + [CH]=CC(=O)O	4.104
C-H	[CH2]N(C)CC=CC(=O)O + hydrogen atom, [H]	4.032
C-N	methyl radical, [CH3] + C[N]CC=CC(=O)O	3.406
C-H	CN(C)[CH]C=CC(=O)O + hydrogen atom, [H]	3.190
C-N	C[N]C + [CH2]C=CC(=O)O	2.729

**CC(C)CC=NCC#N**

bond	radicals formed	bond dissociation enthalpy (eV)
C-C	[CH2]N=CCC(C)C + [C]#N	4.613
C-H	[CH2]C(C)CC=NCC#N + hydrogen atom, [H]	4.415
C-H	CC(C)C[C]=NCC#N + hydrogen atom, [H]	4.213
C-H	C[C](C)CC=NCC#N + hydrogen atom, [H]	4.205
C-C	[CH2]C(C)C + [CH]=NCC#N	4.000
C-C	methyl radical, [CH3] + C[CH]CC=NCC#N	3.835
C-H	CC(C)[CH]C=NCC#N + hydrogen atom, [H]	3.814
C-H	CC(C)CC=N[CH]C#N + hydrogen atom, [H]	3.595
C-C	isopropyl radical, C[CH]C + [CH2]C=NCC#N	3.365
C-N	CC(C)CC=[N] + [CH2]C#N	2.814

**BCc1ccccc1**

bond	radicals formed	bond dissociation enthalpy (eV)
C-H	BCc1cc[c]cc1 + hydrogen atom, [H]	4.899
C-H	BCc1[c]cccc1 + hydrogen atom, [H]	4.897
C-H	BCc1c[c]ccc1 + hydrogen atom, [H]	4.884
B-H	[BH]Cc1ccccc1 + hydrogen atom, [H]	4.546
C-C	B[CH2] + phenyl radical, [c]1ccccc1	4.105
C-B	[BH2] + benzyl radical, [CH2]c1ccccc1	3.984
C-H	B[CH]c1ccccc1 + hydrogen atom, [H]	3.496

**C=CC1CCC1C#CC**

bond	radicals formed	bond dissociation enthalpy (eV)
C-C	C=CC1[CH]CC1 + [C]#CC	5.475
C-C	[C]#CC1CCC1C=C + methyl radical, [CH3]	5.427
C-H	[CH]=CC1CCC1C#CC + hydrogen atom, [H]	4.820
C-H	C=[C]C1CCC1C#CC + hydrogen atom, [H]	4.664
C-C	vinyl radical, [CH]=C + CC#CC1[CH]CC1	4.479
C-H	C=CC1C[CH]C1C#CC + hydrogen atom, [H]	4.424
C-H	C=CC1[CH]CC1C#CC + hydrogen atom, [H]	4.380
C-H	[CH2]C#CC1CCC1C=C + hydrogen atom, [H]	3.919
C-H	C=CC1CC[C]1C#CC + hydrogen atom, [H]	3.857
C-H	C=C[C]1CCC1C#CC + hydrogen atom, [H]	3.714

**COc1ncc(F)cn1**

bond	radicals formed	bond dissociation enthalpy (eV)
C-F	COc1nc[c]cn1 + fluorine atom, [F]	5.424
C-O	methoxy radical, C[O] + Fc1cn[c]nc1	4.658
C-H	COc1n[c]c(F)cn1 + hydrogen atom, [H]	4.654
C-H	[CH2]Oc1ncc(F)cn1 + hydrogen atom, [H]	4.289
C-O	methyl radical, [CH3] + [O]c1ncc(F)cn1	3.380

**CC1CCC(C)C1**

bond	radicals formed	bond dissociation enthalpy (eV)
C-H	[CH2]C1CCC(C)C1 + hydrogen atom, [H]	4.395
C-H	CC1[CH]C(C)CC1 + hydrogen atom, [H]	4.198
C-H	CC1[CH]CC(C)C1 + hydrogen atom, [H]	4.180
C-H	C[C]1CCC(C)C1 + hydrogen atom, [H]	4.099
C-C	methyl radical, [CH3] + CC1C[CH]CC1	3.731